Calculated molecules in contact (isolated molecules, best geometry found, against the relaxed molecules far apart, from a machine-learned potential, ±0.1 kcal/mol)

pair: interaction energy (kcal/mol)
O=C(CO)CO with hydrogen cyanide, C#N: -3.0
C[P@@H]C(=O)O with thiophene, c1ccsc1: -5.0
CN=C=O with formaldehyde, C=O: -5.0
chloroform, ClC(Cl)Cl with benzonitrile, N#Cc1ccccc1: -5.6
C/C=C/CCl with acetamide, CC(N)=O: -6.4
CO[SiH2]O with methyl formate, COC=O: -7.0
methanol, CO with c1cnc[nH]1: -7.8
N#CCC[P@@H]O with c1cnc[nH]1: -13.7